Calculated bond dissociation enthalpy by substituent (gas phase, 298.15 K, from a machine-learned potential, ±2 kJ/mol)

{"substituent": "fluoro", "molecule": "O=C(NC(F)CO)c1ccccc1", "product": "O=C(NC(F)CO)c1[c]cccc1 + [H]", "bond_dissociation_enthalpy_kj_per_mol": 457}
{"substituent": "isopropyl", "molecule": "CC(C)C(CO)NC(=O)c1ccccc1", "product": "CC(C)C(CO)NC(=O)c1[c]cccc1 + [H]", "bond_dissociation_enthalpy_kj_per_mol": 462}
{"substituent": "methyl", "molecule": "CC(CO)NC(=O)c1ccccc1", "product": "CC(CO)NC(=O)c1[c]cccc1 + [H]", "bond_dissociation_enthalpy_kj_per_mol": 462}
{"substituent": "hydroxymethyl", "molecule": "O=C(NC(CO)CO)c1ccccc1", "product": "O=C(NC(CO)CO)c1[c]cccc1 + [H]", "bond_dissociation_enthalpy_kj_per_mol": 462}
{"substituent": "ethyl", "molecule": "CCC(CO)NC(=O)c1ccccc1", "product": "CCC(CO)NC(=O)c1[c]cccc1 + [H]", "bond_dissociation_enthalpy_kj_per_mol": 463}
{"substituent": "dimethylamino", "molecule": "CN(C)C(CO)NC(=O)c1ccccc1", "product": "CN(C)C(CO)NC(=O)c1[c]cccc1 + [H]", "bond_dissociation_enthalpy_kj_per_mol": 463}
{"substituent": "mercapto", "molecule": "O=C(NC(S)CO)c1ccccc1", "product": "O=C(NC(S)CO)c1[c]cccc1 + [H]", "bond_dissociation_enthalpy_kj_per_mol": 463}
{"substituent": "cyclopropyl", "molecule": "O=C(NC(CO)C1CC1)c1ccccc1", "product": "O=C(NC(CO)C1CC1)c1[c]cccc1 + [H]", "bond_dissociation_enthalpy_kj_per_mol": 463}
{"substituent": "H", "molecule": "O=C(NCCO)c1ccccc1", "product": "O=C(NCCO)c1[c]cccc1 + [H]", "bond_dissociation_enthalpy_kj_per_mol": 463}
{"substituent": "phenyl", "molecule": "O=C(NC(CO)c1ccccc1)c1ccccc1", "product": "O=C(NC(CO)c1ccccc1)c1[c]cccc1 + [H]", "bond_dissociation_enthalpy_kj_per_mol": 463}
{"substituent": "tert-butyl", "molecule": "CC(C)(C)C(CO)NC(=O)c1ccccc1", "product": "CC(C)(C)C(CO)NC(=O)c1[c]cccc1 + [H]", "bond_dissociation_enthalpy_kj_per_mol": 463}
{"substituent": "amino", "molecule": "NC(CO)NC(=O)c1ccccc1", "product": "NC(CO)NC(=O)c1[c]cccc1 + [H]", "bond_dissociation_enthalpy_kj_per_mol": 463}
{"substituent": "vinyl", "molecule": "C=CC(CO)NC(=O)c1ccccc1", "product": "C=CC(CO)NC(=O)c1[c]cccc1 + [H]", "bond_dissociation_enthalpy_kj_per_mol": 464}
{"substituent": "ethynyl", "molecule": "C#CC(CO)NC(=O)c1ccccc1", "product": "C#CC(CO)NC(=O)c1[c]cccc1 + [H]", "bond_dissociation_enthalpy_kj_per_mol": 464}
{"substituent": "aminomethyl", "molecule": "NCC(CO)NC(=O)c1ccccc1", "product": "NCC(CO)NC(=O)c1[c]cccc1 + [H]", "bond_dissociation_enthalpy_kj_per_mol": 464}
{"substituent": "cyano", "molecule": "N#CC(CO)NC(=O)c1ccccc1", "product": "N#CC(CO)NC(=O)c1[c]cccc1 + [H]", "bond_dissociation_enthalpy_kj_per_mol": 464}
{"substituent": "methylthio", "molecule": "CSC(CO)NC(=O)c1ccccc1", "product": "CSC(CO)NC(=O)c1[c]cccc1 + [H]", "bond_dissociation_enthalpy_kj_per_mol": 464}
{"substituent": "methoxy", "molecule": "COC(CO)NC(=O)c1ccccc1", "product": "COC(CO)NC(=O)c1[c]cccc1 + [H]", "bond_dissociation_enthalpy_kj_per_mol": 464}
{"substituent": "formyl", "molecule": "O=CC(CO)NC(=O)c1ccccc1", "product": "O=CC(CO)NC(=O)c1[c]cccc1 + [H]", "bond_dissociation_enthalpy_kj_per_mol": 465}
{"substituent": "methoxycarbonyl", "molecule": "COC(=O)C(CO)NC(=O)c1ccccc1", "product": "COC(=O)C(CO)NC(=O)c1[c]cccc1 + [H]", "bond_dissociation_enthalpy_kj_per_mol": 465}
{"substituent": "trifluoromethyl", "molecule": "O=C(NC(CO)C(F)(F)F)c1ccccc1", "product": "O=C(NC(CO)C(F)(F)F)c1[c]cccc1 + [H]", "bond_dissociation_enthalpy_kj_per_mol": 465}
{"substituent": "bromo", "molecule": "O=C(NC(Br)CO)c1ccccc1", "product": "O=C(NC(Br)CO)c1[c]cccc1 + [H]", "bond_dissociation_enthalpy_kj_per_mol": 465}
{"substituent": "acetoxy", "molecule": "CC(=O)OC(CO)NC(=O)c1ccccc1", "product": "CC(=O)OC(CO)NC(=O)c1[c]cccc1 + [H]", "bond_dissociation_enthalpy_kj_per_mol": 465}
{"substituent": "acetyl", "molecule": "CC(=O)C(CO)NC(=O)c1ccccc1", "product": "CC(=O)C(CO)NC(=O)c1[c]cccc1 + [H]", "bond_dissociation_enthalpy_kj_per_mol": 466}
{"substituent": "carbamoyl", "molecule": "NC(=O)C(CO)NC(=O)c1ccccc1", "product": "NC(=O)C(CO)NC(=O)c1[c]cccc1 + [H]", "bond_dissociation_enthalpy_kj_per_mol": 466}
{"substituent": "nitro", "molecule": "O=C(NC(CO)[N+](=O)[O-])c1ccccc1", "product": "O=C(NC(CO)[N+](=O)[O-])c1[c]cccc1 + [H]", "bond_dissociation_enthalpy_kj_per_mol": 466}
{"substituent": "hydroxy", "molecule": "O=C(NC(O)CO)c1ccccc1", "product": "O=C(NC(O)CO)c1[c]cccc1 + [H]", "bond_dissociation_enthalpy_kj_per_mol": 470}
{"substituent": "methylsulfonyl", "molecule": "CS(=O)(=O)C(CO)NC(=O)c1ccccc1", "product": "CS(=O)(=O)C(CO)NC(=O)c1[c]cccc1 + [H]", "bond_dissociation_enthalpy_kj_per_mol": 475}
{"substituent": "carboxy", "molecule": "O=C(NC(CO)C(=O)O)c1ccccc1", "product": "O=C(NC(CO)C(=O)O)c1[c]cccc1 + [H]", "bond_dissociation_enthalpy_kj_per_mol": 477}
{"substituent": "acetamido", "molecule": "CC(=O)NC(CO)NC(=O)c1ccccc1", "product": "CC(=O)NC(CO)NC(=O)c1[c]cccc1 + [H]", "bond_dissociation_enthalpy_kj_per_mol": 480}
{"substituent": "chloro", "molecule": "O=C(NC(Cl)CO)c1ccccc1", "product": "O=C(NC(Cl)CO)c1[c]cccc1 + [H]", "bond_dissociation_enthalpy_kj_per_mol": 481}